**Conformers (computed, gas phase, atoms numbered as in the SMILES, hydrogens last, machine-learned potential, ±0.1 kcal/mol)**

**C[C@@H]([C@@H]1CC[C@H]2CCO[C@@H]21)[C@@H]1N[C@@H](NO)CC[C@@H]1N**

conformer	shape	relative energy (kcal/mol)
1	C1-C2-C3-C4 66°; C1-C2-C11-N12 180°; N12-C13-N14-O15 -68°; C13-N14-O15-H39 127°; C17-C18-N19-H45 -84°; C2 on C11 equatorial; N14 on C13 axial; N19 on C18 axial	0.00
2	C1-C2-C3-C4 -61°; C1-C2-C11-N12 46°; N12-C13-N14-O15 -49°; C13-N14-O15-H39 -124°; C17-C18-N19-H45 -87°; C2 on C11 equatorial; N14 on C13 axial; N19 on C18 axial	1.12
3	C1-C2-C3-C4 -71°; C1-C2-C11-N12 161°; N12-C13-N14-O15 -159°; C13-N14-O15-H39 -124°; C17-C18-N19-H45 -80°; C2 on C11 equatorial; N14 on C13 axial; N19 on C18 axial; hydrogen bond N12-H···O9 1.91 Å	1.60
4	C1-C2-C3-C4 -71°; C1-C2-C11-N12 163°; N12-C13-N14-O15 -59°; C13-N14-O15-H39 59°; C17-C18-N19-H45 -82°; C2 on C11 equatorial; N14 on C13 axial; N19 on C18 axial; hydrogen bond N12-H···O9 1.95 Å; hydrogen bond O15-H···O9 1.89 Å	1.90
5	C1-C2-C3-C4 62°; C1-C2-C11-N12 172°; N12-C13-N14-O15 -163°; C13-N14-O15-H39 -127°; C17-C18-N19-H45 60°; C2 on C11 equatorial; N14 on C13 axial; N19 on C18 axial	2.65

**O=C1OC[C@@H](CO)[C@@H]1C1CC1**

conformer	shape	relative energy (kcal/mol)
1	C4-C5-C6-O7 62°; C5-C6-O7-H17 -180°; C5-C8-C9-C10 87°	0.00
2	C4-C5-C6-O7 -65°; C5-C6-O7-H17 176°; C5-C8-C9-C10 -86°	0.17
3	C4-C5-C6-O7 -60°; C5-C6-O7-H17 -177°; C5-C8-C9-C10 159°	0.37
4	C4-C5-C6-O7 -65°; C5-C6-O7-H17 175°; C5-C8-C9-C10 93°	0.65
5	C4-C5-C6-O7 -61°; C5-C6-O7-H17 -177°; C5-C8-C9-C10 -87°	0.79